**Bonds broken and formed, calculated (gas phase, 298.15 K, bond dissociation enthalpies in kcal/mol, ±0.5 kcal/mol)**

COCC(N)CC1CC1 + N (ammonia) -> NC(N)CC1CC1 + COC (dimethyl ether); broken C-C in COCC(N)CC1CC1 80.6, N-H in N (ammonia) 107.2; formed C-N in NC(N)CC1CC1 82.4, C-H in COC (dimethyl ether) 96.1; ΔH 187.8 - 178.5 = 9.3 kcal/mol

COCC(N)CCO + C (methane) -> COCC(C)CCO + N (ammonia); broken C-N in COCC(N)CCO 86.8, C-H in C (methane) 104.7; formed C-C in COCC(C)CCO 87.8, N-H in N (ammonia) 107.2; ΔH 191.5 - 195.0 = -3.5 kcal/mol

COCC(N)O + N (ammonia) -> CON + CC(N)O; broken O-C in COCC(N)O 88.1, N-H in N (ammonia) 107.2; formed O-N in CON 55.3, C-H in CC(N)O 102.5; ΔH 195.3 - 157.8 = 37.5 kcal/mol

COCCC(C)N + OO (hydrogen peroxide) -> CC(N)O + COCCO; broken C-C in COCCC(C)N 83.5, O-O in OO (hydrogen peroxide) 50.1; formed C-O in CC(N)O 94.2, C-O in COCCO 96.2; ΔH 133.6 - 190.4 = -56.8 kcal/mol